Isomers, computed (gas phase, 298.15 K, ±1.3 kJ/mol)

C4H11NO2Si

isomer,ΔH relative to the lowest isomer listed (kJ/mol)
CC(=O)N[C@H](O)C[SiH3],0.0
CC(=O)O[C@H](N)C[SiH3],7.0
COC(=O)C[C@H](N)[SiH3],61.6
OCC/C(C[SiH3])=N/O,207.4

C12H13ClFN

isomer,ΔH relative to the lowest isomer listed (kJ/mol)
C=C[C@H](N/C=C/CF)c1ccc(Cl)cc1,0.0
C=C[C@H](N/C=C\CF)c1ccc(Cl)cc1,2.7